Enthalpies of homolysis, calculated (isolated molecules, 298.15 K, ±2 kJ/mol)

**c1cc2c(cn1)CCS2**

{"bond": "C-H", "radicals_formed": "[c]1cncc2c1SCC2 + [H]", "enthalpy_of_homolysis_kj_per_mol": 476.4}
{"bond": "C-H", "radicals_formed": "[c]1cc2c(cn1)CCS2 + [H]", "enthalpy_of_homolysis_kj_per_mol": 449.1}
{"bond": "C-H", "radicals_formed": "[c]1nccc2c1CCS2 + [H]", "enthalpy_of_homolysis_kj_per_mol": 447.2}
{"bond": "C-H", "radicals_formed": "[CH]1Cc2cnccc2S1 + [H]", "enthalpy_of_homolysis_kj_per_mol": 382.0}
{"bond": "C-H", "radicals_formed": "[CH]1CSc2ccncc21 + [H]", "enthalpy_of_homolysis_kj_per_mol": 357.6}

**c1cc2c(cn1)CCSCC2**

{"bond": "C-H", "radicals_formed": "[c]1cncc2c1CCSCC2 + [H]", "enthalpy_of_homolysis_kj_per_mol": 472.1}
{"bond": "C-H", "radicals_formed": "[c]1cc2c(cn1)CCSCC2 + [H]", "enthalpy_of_homolysis_kj_per_mol": 449.9}
{"bond": "C-H", "radicals_formed": "[c]1nccc2c1CCSCC2 + [H]", "enthalpy_of_homolysis_kj_per_mol": 448.0}
{"bond": "C-H", "radicals_formed": "[CH]1Cc2cnccc2CCS1 + [H]", "enthalpy_of_homolysis_kj_per_mol": 394.1}
{"bond": "C-H", "radicals_formed": "[CH]1Cc2ccncc2CCS1 + [H]", "enthalpy_of_homolysis_kj_per_mol": 393.5}
{"bond": "C-H", "radicals_formed": "[CH]1CSCCc2cnccc21 + [H]", "enthalpy_of_homolysis_kj_per_mol": 379.6}
{"bond": "C-H", "radicals_formed": "[CH]1CSCCc2ccncc21 + [H]", "enthalpy_of_homolysis_kj_per_mol": 378.4}

**c1cc2c(cn1)NCC1CCCCC21**

{"bond": "C-H", "radicals_formed": "[c]1cncc2c1C1CCCCC1CN2 + [H]", "enthalpy_of_homolysis_kj_per_mol": 467.4}
{"bond": "C-H", "radicals_formed": "[c]1cc2c(cn1)NCC1CCCCC21 + [H]", "enthalpy_of_homolysis_kj_per_mol": 453.3}
{"bond": "C-H", "radicals_formed": "[c]1nccc2c1NCC1CCCCC21 + [H]", "enthalpy_of_homolysis_kj_per_mol": 444.0}
{"bond": "C-H", "radicals_formed": "[CH]1CCCC2c3ccncc3NCC12 + [H]", "enthalpy_of_homolysis_kj_per_mol": 415.7}
{"bond": "C-H", "radicals_formed": "[CH]1CCCC2CNc3cnccc3C12 + [H]", "enthalpy_of_homolysis_kj_per_mol": 415.3}
{"bond": "C-H", "radicals_formed": "[CH]1CCC2c3ccncc3NCC2C1 + [H]", "enthalpy_of_homolysis_kj_per_mol": 414.4}
{"bond": "C-H", "radicals_formed": "[CH]1CCC2CNc3cnccc3C2C1 + [H]", "enthalpy_of_homolysis_kj_per_mol": 413.8}
{"bond": "C-H", "radicals_formed": "c1cc2c(cn1)NC[C]1CCCCC12 + [H]", "enthalpy_of_homolysis_kj_per_mol": 412.7}
{"bond": "C-H", "radicals_formed": "[CH]1Nc2cnccc2C2CCCCC12 + [H]", "enthalpy_of_homolysis_kj_per_mol": 374.2}
{"bond": "N-H", "radicals_formed": "c1cc2c(cn1)[N]CC1CCCCC21 + [H]", "enthalpy_of_homolysis_kj_per_mol": 361.1}
{"bond": "C-H", "radicals_formed": "c1cc2c(cn1)NCC1CCCC[C]21 + [H]", "enthalpy_of_homolysis_kj_per_mol": 353.4}